# Proton affinities of OC1CCCC1Br, calculated (isolated molecules, 298.15 K, ±0.4 kcal/mol)

ion formed: atom; proton affinity (kcal/mol)
- [OH2+]C1CCCC1Br: O; 189.9